Conformers, calculated (isolated molecules, atoms numbered as in the SMILES, hydrogens last, from a machine-learned potential, ±0.4 kJ/mol)

**c1scc2c1CC[C@@H]1CCCC[C@@H]21**

conformer: shape, energy above the lowest (kJ/mol)
1: C7 on C8 equatorial; C4 on C13 equatorial, 0.0
2: differs in other angles, 24.2

**c1snc2c1[C@@H](NC[C@@]13CCCC[C@@H]1SCC3)CC2**

1: C5-C6-N7-C8 66°; C6-N7-C8-C9 -163°; N7-C8-C9-C10 62°; C8 on C9 axial; C17 on C9 equatorial; S15 on C14 axial, 0.0
2: C5-C6-N7-C8 -68°; C6-N7-C8-C9 -172°; N7-C8-C9-C10 61°; C8 on C9 axial; C17 on C9 equatorial; S15 on C14 axial, 0.0
3: C5-C6-N7-C8 -67°; C6-N7-C8-C9 -165°; N7-C8-C9-C10 -176°; C8 on C9 axial; C17 on C9 equatorial; S15 on C14 axial, 2.5
4: C5-C6-N7-C8 -175°; C6-N7-C8-C9 -176°; N7-C8-C9-C10 179°; C8 on C9 axial; C17 on C9 equatorial; S15 on C14 axial, 6.9